**Computed proton affinities (isolated molecules, 298.15 K, ±2 kJ/mol)**

COCc1cc[nH]n1:

| ion formed | atom | proton affinity (kJ/mol) |
| --- | --- | --- |
| COCc1cc[nH][nH+]1 | N | 927.4 |
| C[OH+]Cc1cc[nH]n1 | O | 859.5 |

COc1cc(C(=O)O)n[nH]1:

| ion formed | atom | proton affinity (kJ/mol) |
| --- | --- | --- |
| COc1cc(C(=O)O)[nH+][nH]1 | N | 900.4 |
| COc1cc(C(O)=[OH+])n[nH]1 | O | 861.3 |
| COc1cc(C(=O)[OH2+])n[nH]1 | O | 778.2 |
| C[OH+]c1cc(C(=O)O)n[nH]1 | O | 699.9 |

COc1cc(C(N)=O)n[nH]1:

| ion formed | atom | proton affinity (kJ/mol) |
| --- | --- | --- |
| COc1cc(C(N)=[OH+])n[nH]1 | O | 911.1 |
| COc1cc(C(N)=O)[nH+][nH]1 | N | 895.2 |
| C[OH+]c1cc(C(N)=O)n[nH]1 | O | 711.2 |

COc1cc(C=O)[nH]n1:

| ion formed | atom | proton affinity (kJ/mol) |
| --- | --- | --- |
| COc1cc(C=O)[nH][nH+]1 | N | 881.0 |
| COc1cc(C=[OH+])[nH]n1 | O | 819.2 |
| C[OH+]c1cc(C=O)[nH]n1 | O | 749.8 |